## Calculated vibrations (isolated molecules, harmonic)

### O=C/N=C\C=C/CO, C5H7NO2

Vibrational wavenumbers, cm⁻¹: 77, 109, 160, 187, 197, 255, 345, 400, 567, 657, 693, 740, 812, 868, 938, 961, 1011, 1026, 1040, 1074, 1133, 1237, 1253, 1392, 1408, 1418, 1432, 1454, 1486, 1701, 1727, 1731, 3008, 3021, 3064, 3120, 3138, 3157, 3695
Zero-point energy: 309 kJ/mol
Entropy at 298.15 K (vibrations below 60 cm^-1 counted as 60): 371.6 J/(mol K)
Rotational constants (GHz): 2.815, 1.960, 1.494

### O=C/N=C\C=C\CO, C5H7NO2

Vibrational wavenumbers, cm⁻¹: 67, 76, 120, 149, 227, 255, 309, 333, 385, 553, 655, 721, 804, 939, 965, 990, 1011, 1036, 1064, 1133, 1167, 1217, 1274, 1323, 1388, 1400, 1418, 1426, 1493, 1679, 1708, 1746, 3003, 3010, 3078, 3113, 3144, 3202, 3836
Zero-point energy: 308 kJ/mol
Entropy at 298.15 K (vibrations below 60 cm^-1 counted as 60): 387.1 J/(mol K)
Rotational constants (GHz): 4.195, 0.995, 0.831

### O=C/N=C/C=C\OC(F)(F)F, C5H4F3NO2

Vibrational wavenumbers, cm⁻¹: 19, 51, 75, 102, 160, 172, 212, 285, 391, 425, 454, 481, 578, 625, 636, 740, 754, 795, 904, 950, 1002, 1045, 1059, 1097, 1196, 1224, 1247, 1274, 1328, 1366, 1403, 1455, 1659, 1706, 1755, 3033, 3099, 3216, 3233
Zero-point energy: 246 kJ/mol
Entropy at 298.15 K (vibrations below 60 cm^-1 counted as 60): 432.0 J/(mol K)
Rotational constants (GHz): 2.659, 0.419, 0.389

### O=C/N=C\C=C\OC(F)(F)F, C5H4F3NO2

Vibrational wavenumbers, cm⁻¹: 23, 58, 74, 95, 139, 182, 213, 310, 356, 397, 453, 474, 572, 626, 645, 704, 744, 849, 908, 944, 971, 1031, 1064, 1161, 1190, 1225, 1247, 1300, 1332, 1365, 1402, 1436, 1684, 1715, 1750, 3009, 3115, 3203, 3218
Zero-point energy: 246 kJ/mol
Entropy at 298.15 K (vibrations below 60 cm^-1 counted as 60): 433.6 J/(mol K)
Rotational constants (GHz): 3.194, 0.390, 0.373

### O=C/N=C\C=C/c1ccc([N+](=O)[O-])cc1, C10H8N2O3

Vibrational wavenumbers, cm⁻¹: 28, 37, 53, 71, 89, 134, 185, 196, 253, 285, 319, 349, 418, 441, 486, 518, 532, 617, 636, 679, 720, 723, 770, 795, 820, 857, 871, 891, 969, 990, 999, 1002, 1034, 1036, 1064, 1097, 1124, 1134, 1200, 1214, 1259, 1330, 1342, 1384, 1385, 1406, 1430, 1457, 1533, 1584, 1640, 1648, 1660, 1687, 1748, 3004, 3140, 3160, 3191, 3192, 3200, 3236, 3237
Zero-point energy: 440 kJ/mol
Entropy at 298.15 K (vibrations below 60 cm^-1 counted as 60): 486.1 J/(mol K)
Rotational constants (GHz): 1.863, 0.226, 0.209

### O=[N+]([O-])/C=C/C=N\CCO, C5H8N2O3

Vibrational wavenumbers, cm⁻¹: 21, 44, 80, 125, 146, 164, 236, 265, 365, 456, 461, 479, 547, 677, 703, 750, 839, 868, 913, 952, 985, 992, 1030, 1105, 1112, 1147, 1228, 1244, 1271, 1308, 1380, 1386, 1390, 1416, 1439, 1465, 1516, 1591, 1665, 1695, 3018, 3020, 3078, 3111, 3119, 3219, 3245, 3798
Zero-point energy: 365 kJ/mol
Entropy at 298.15 K (vibrations below 60 cm^-1 counted as 60): 425.8 J/(mol K)
Rotational constants (GHz): 5.061, 0.420, 0.394